Calculated isomers (gas phase, 298.15 K):

C3H5NO3S (±0.008 eV):

isomer	enthalpy above the lowest of these (eV)
O=C(O)C/C(S)=N\O	0.133
O=C(O)C/C(S)=N/O	0.000

C7H13NO2 (±0.02 eV):

isomer	enthalpy above the lowest of these (eV)
C/N=C(\COC)CC(C)=O	0.715
COC(=O)C/C=C/CCN	0.000

C10H19ClS (±0.01 eV):

isomer	enthalpy above the lowest of these (eV)
CS[C@@H]1C[C@H](C(C)C)CC[C@@H]1Cl	0.043
CS[C@@H]1C[C@@H](C(C)C)CC[C@H]1Cl	0.000
CS[C@@H]1C[C@@H](C(C)C)CC[C@@H]1Cl	0.049
CS[C@@H]1C[C@H](C(C)C)CC[C@H]1Cl	0.033

C12H23NO2 (±0.011 eV):

isomer	enthalpy above the lowest of these (eV)
OC[C@@H]1CC[C@@H]2CCCCCN[C@@H]2OC1	0.222
OC[C@@H]1CC[C@@H]2CCCCCN[C@H]2OC1	0.200
OC[C@@H]1CC[C@H]2CCCCCN[C@H]2OC1	0.231
OC[C@@H]1CC[C@H]2CCCCCN[C@@H]2OC1	0.000